Effects of one substituent (calculated, gas phase, 298.15 K, ±0.02 eV)

**Bond dissociation enthalpy**

substituent: molecule | product | bond dissociation enthalpy (eV)
4-cyanophenyl: N#Cc1ccc(C(N)CCC(=O)O)cc1 | N#Cc1ccc([C](N)CCC(=O)O)cc1 + [H] | 3.362
ethyl: CCC(N)CCC(=O)O | CC[C](N)CCC(=O)O + [H] | 3.936
methyl: CC(N)CCC(=O)O | C[C](N)CCC(=O)O + [H] | 3.945
H: NCCCC(=O)O | N[CH]CCC(=O)O + [H] | 3.972
trifluoromethoxy: NC(CCC(=O)O)OC(F)(F)F | N[C](CCC(=O)O)OC(F)(F)F + [H] | 4.185

substituent: molecule | product | bond dissociation enthalpy (eV)
carboxy: O=C(O)CNC(=O)NCC(F)(F)F | O=C(O)CNC(=O)[N]CC(F)(F)F + [H] | 4.490
bromo: O=C(NCBr)NCC(F)(F)F | O=C([N]CC(F)(F)F)NCBr + [H] | 4.519
fluoro: O=C(NCF)NCC(F)(F)F | O=C([N]CC(F)(F)F)NCF + [H] | 4.535
acetamido: CC(=O)NCNC(=O)NCC(F)(F)F | CC(=O)NCNC(=O)[N]CC(F)(F)F + [H] | 4.543
methylsulfonyl: CS(=O)(=O)CNC(=O)NCC(F)(F)F | CS(=O)(=O)CNC(=O)[N]CC(F)(F)F + [H] | 4.566

**Deprotonation enthalpy**

substituent: molecule | product | deprotonation enthalpy (eV)
methylsulfonyl: CS(=O)(=O)CC(=O)C(=O)CCC(=O)O | CS(=O)(=O)CC(=O)C(=O)[CH-]CC(=O)O | 13.863
acetamido: CC(=O)NCC(=O)C(=O)CCC(=O)O | CC(=O)NCC(=O)C(=O)[CH-]CC(=O)O | 14.058
H: CC(=O)C(=O)CCC(=O)O | CC(=O)C(=O)[CH-]CC(=O)O | 14.335
methyl: CCC(=O)C(=O)CCC(=O)O | CCC(=O)C(=O)[CH-]CC(=O)O | 14.367
hydroxymethyl: O=C(O)CCC(=O)C(=O)CCO | O=C(O)C[CH-]C(=O)C(=O)CCO | 14.647